**Computed bonds broken and formed (isolated molecules, 298.15 K, bond dissociation enthalpies in kcal/mol, ±0.6 kcal/mol)**

C#CCc1ccc(Cc2ccccc2)[nH]1 + Cl → ClCc1ccccc1 + C#CCc1ccc[nH]1; broken C-C in C#CCc1ccc(Cc2ccccc2)[nH]1 99.2, Cl-H in Cl 103.0; formed C-Cl in ClCc1ccccc1 71.6, C-H in C#CCc1ccc[nH]1 119.9; ΔH 202.2 - 191.5 = 10.7 kcal/mol

CCN(C)C=O + [H][H] → CCNC + C=O; broken N-C in CCN(C)C=O 93.5, H-H in [H][H] 104.1; formed N-H in CCNC 93.9, C-H in C=O 88.1; ΔH 197.6 - 182.0 = 15.6 kcal/mol

C#CCC(C)(C)OB(O)c1csnn1 + ClCl → C#CCC(C)(C)OB(O)c1nnsc1Cl + Cl; broken C-H in C#CCC(C)(C)OB(O)c1csnn1 119.6, Cl-Cl in ClCl 57.8; formed C-Cl in C#CCC(C)(C)OB(O)c1nnsc1Cl 95.4, H-Cl in Cl 103.0; ΔH 177.4 - 198.4 = -21.0 kcal/mol